Conformers, computed (isolated molecules, atoms numbered as in the SMILES, hydrogens last, machine-learned potential, ±0.4 kJ/mol)

**C[C@H]1C[C@H](F)[C@H](Br)C[C@H]1O**

conformer	shape	ΔE (kJ/mol)
1	C8-C9-O10-H22 -172°; C1 on C2 equatorial; F5 on C4 axial; Br7 on C6 equatorial; O10 on C9 axial	0.00
2	C8-C9-O10-H22 -65°; C1 on C2 equatorial; F5 on C4 axial; Br7 on C6 equatorial; O10 on C9 axial	0.64
3	C8-C9-O10-H22 -68°; C1 on C2 axial; F5 on C4 equatorial; Br7 on C6 axial; O10 on C9 equatorial	12.18
4	C8-C9-O10-H22 60°; C1 on C2 axial; F5 on C4 equatorial; Br7 on C6 axial; O10 on C9 equatorial	15.09
5	C8-C9-O10-H22 -178°	24.97

**C[C@H]1C[C@H](F)[C@H](Br)C[C@@H]1O**

conformer	shape	ΔE (kJ/mol)
1	C8-C9-O10-H22 -60°; C1 on C2 equatorial; F5 on C4 axial; Br7 on C6 equatorial; O10 on C9 equatorial	0.00
2	C8-C9-O10-H22 173°; C1 on C2 equatorial; F5 on C4 axial; Br7 on C6 equatorial; O10 on C9 equatorial	0.92
3	C8-C9-O10-H22 -44°; C1 on C2 axial; F5 on C4 equatorial; Br7 on C6 axial; O10 on C9 axial	9.95
4	C8-C9-O10-H22 178°; C1 on C2 axial; F5 on C4 equatorial; Br7 on C6 axial; O10 on C9 axial	21.97